# Computed reaction enthalpies from bond strengths (gas phase, 298.15 K, bond dissociation enthalpies in kJ/mol, from a machine-learned potential, ±2 kJ/mol)

CC(C[N+](=O)[O-])C(=O)O + O → OO + CC(C=O)C[N+](=O)[O-]; broken O-C in CC(C[N+](=O)[O-])C(=O)O 459, O-H in O 496; formed O-O in OO 210, C-H in CC(C=O)C[N+](=O)[O-] 378; ΔH 955 - 588 = 367 kJ/mol

C#CCC(C)=NC + Cl → CN=C(C)Cl + C#CC; broken C-C in C#CCC(C)=NC 313, Cl-H in Cl 431; formed C-Cl in CN=C(C)Cl 365, C-H in C#CC 383; ΔH 744 - 748 = -4 kJ/mol

c1cc(C2CC2)ccn1 + BrBr → Br + Brc1cnccc1C1CC1; broken H-C in c1cc(C2CC2)ccn1 471, Br-Br in BrBr 192; formed H-Br in Br 365, C-Br in Brc1cnccc1C1CC1 338; ΔH 663 - 703 = -40 kJ/mol

O=CC1CCCCCS1 + N → NC=O + C1CCCSCC1; broken C-C in O=CC1CCCCCS1 314, N-H in N 449; formed C-N in NC=O 416, C-H in C1CCCSCC1 382; ΔH 763 - 798 = -35 kJ/mol

CC(=O)C(O)S + ClCl → CC(=O)Cl + OC(S)Cl; broken C-C in CC(=O)C(O)S 327, Cl-Cl in ClCl 242; formed C-Cl in CC(=O)Cl 352, C-Cl in OC(S)Cl 326; ΔH 569 - 678 = -109 kJ/mol

OCc1cocn1 + C → CCc1cocn1 + O; broken C-O in OCc1cocn1 347, C-H in C 438; formed C-C in CCc1cocn1 331, O-H in O 496; ΔH 785 - 827 = -42 kJ/mol